Calculated bond dissociation enthalpy by substituent (gas phase, 298.15 K, ±0.5 kcal/mol):

substituent,molecule,product,bond dissociation enthalpy (kcal/mol)
chloro,Nc1cccnc1Cl,Nc1[c]ccnc1Cl + [H],113.0
dimethylamino,CN(C)c1ncccc1N,CN(C)c1ncc[c]c1N + [H],112.5
nitro,Nc1cccnc1[N+](=O)[O-],Nc1[c]ccnc1[N+](=O)[O-] + [H],113.4
methylsulfonyl,CS(=O)(=O)c1ncccc1N,CS(=O)(=O)c1ncc[c]c1N + [H],112.9
H,Nc1cccnc1,Nc1[c]ccnc1 + [H],112.5
vinyl,C=Cc1ncccc1N,C=Cc1ncc[c]c1N + [H],112.5
isopropyl,CC(C)c1ncccc1N,CC(C)c1ncc[c]c1N + [H],112.2
acetoxy,CC(=O)Oc1ncccc1N,CC(=O)Oc1ncc[c]c1N + [H],113.0
methoxy,COc1ncccc1N,COc1ncc[c]c1N + [H],113.2
acetamido,CC(=O)Nc1ncccc1N,CC(=O)Nc1ncc[c]c1N + [H],112.9
phenyl,Nc1cccnc1-c1ccccc1,Nc1[c]ccnc1-c1ccccc1 + [H],112.5
trifluoromethyl,Nc1cccnc1C(F)(F)F,Nc1[c]ccnc1C(F)(F)F + [H],113.2
carbamoyl,NC(=O)c1ncccc1N,NC(=O)c1ncc[c]c1N + [H],112.9
aminomethyl,NCc1ncccc1N,NCc1ncc[c]c1N + [H],112.4
cyano,N#Cc1ncccc1N,N#Cc1ncc[c]c1N + [H],113.3
acetyl,CC(=O)c1ncccc1N,CC(=O)c1ncc[c]c1N + [H],112.7
methyl,Cc1ncccc1N,Cc1ncc[c]c1N + [H],112.4
methoxycarbonyl,COC(=O)c1ncccc1N,COC(=O)c1ncc[c]c1N + [H],112.9
methylthio,CSc1ncccc1N,CSc1ncc[c]c1N + [H],112.6
hydroxymethyl,Nc1cccnc1CO,Nc1[c]ccnc1CO + [H],113.0

substituent,molecule,product,bond dissociation enthalpy (kcal/mol)
dihydroxyboryl,CSCc1cccc(B(O)O)c1,CSCc1cc[c]c(B(O)O)c1 + [H],110.5
vinyl,C=Cc1cccc(CSC)c1,C=Cc1[c]ccc(CSC)c1 + [H],112.5
acetyl,CSCc1cccc(C(C)=O)c1,CSCc1cc[c]c(C(C)=O)c1 + [H],112.1
H,CSCc1ccccc1,CSCc1cc[c]cc1 + [H],112.9
4-aminophenyl,CSCc1cccc(-c2ccc(N)cc2)c1,CSCc1cc[c]c(-c2ccc(N)cc2)c1 + [H],112.6
nitroamino,CSCc1cccc(N[N+](=O)[O-])c1,CSCc1cc[c]c(N[N+](=O)[O-])c1 + [H],113.9
dimethoxyphosphoryloxy,COP(=O)(OC)Oc1cccc(CSC)c1,COP(=O)(OC)Oc1[c]ccc(CSC)c1 + [H],115.1
hydroxy,CSCc1cccc(O)c1,CSCc1cc[c]c(O)c1 + [H],113.8

substituent,molecule,product,bond dissociation enthalpy (kcal/mol)
methylsulfonyl,CC(C)CS(C)(=O)=O,[CH3] + C[CH]CS(C)(=O)=O,86.1
ethynyl,C#CCC(C)C,C#CC[CH]C + [CH3],89.6
mercapto,CC(C)CS,[CH3] + C[CH]CS,87.3
nitro,CC(C)C[N+](=O)[O-],[CH3] + C[CH]C[N+](=O)[O-],88.9
acetyl,CC(=O)CC(C)C,C[CH]CC(C)=O + [CH3],88.6
trifluoromethyl,CC(C)CC(F)(F)F,[CH3] + C[CH]CC(F)(F)F,88.0
carboxy,CC(C)CC(=O)O,[CH3] + C[CH]CC(=O)O,88.7
methoxycarbonyl,COC(=O)CC(C)C,C[CH]CC(=O)OC + [CH3],88.9
bromo,CC(C)CBr,[CH3] + C[CH]CBr,85.4
hydroxy,CC(C)CO,[CH3] + C[CH]CO,88.7
formyl,CC(C)CC=O,[CH3] + C[CH]CC=O,88.4
tert-butyl,CC(C)CC(C)(C)C,[CH3] + C[CH]CC(C)(C)C,85.6
vinyl,C=CCC(C)C,C=CC[CH]C + [CH3],88.8
methylthio,CSCC(C)C,C[CH]CSC + [CH3],87.1
amino,CC(C)CN,[CH3] + C[CH]CN,88.7
hydroxymethyl,CC(C)CCO,[CH3] + C[CH]CCO,87.6
cyclopropyl,CC(C)CC1CC1,[CH3] + C[CH]CC1CC1,88.2
chloro,CC(C)CCl,[CH3] + C[CH]CCl,87.5
acetamido,CC(=O)NCC(C)C,C[CH]CNC(C)=O + [CH3],89.2
methoxy,COCC(C)C,C[CH]COC + [CH3],89.5